Computed geometry of N#Cc1ccc(N(F)C(=O)O)cc1, C8H5FN2O2 (isolated molecules, Å, at the energy minimum)

18
N#Cc1ccc(N(F)C(=O)O)cc1 C8H5FN2O2
H -3.0205 -0.7841 0.2164
H 0.2803 -1.7498 -2.3329
O 2.3213 2.6224 1.8335
C -1.9682 -0.7163 -0.0157
H 1.8018 -0.5011 -0.8438
C 0.2342 0.0775 0.5088
C 0.7506 -0.5599 -0.6203
C -1.4689 -1.3390 -1.1578
C -0.1072 -1.2578 -1.4533
C -1.1199 -0.0067 0.8210
C 2.0488 1.7000 0.9104
C -2.3510 -2.0672 -2.0220
H 3.0138 3.1723 1.4480
N -3.0652 -2.6532 -2.7204
O 2.5725 1.6088 -0.1667
F 0.4686 1.2085 2.5166
H -1.5070 0.4718 1.7048
N 1.1161 0.7738 1.3736

Rotational constants (GHz): 2.435, 0.403, 0.354